Conformers of C=C[C@H](S/C=C/C(N)=O)C(F)(F)F, calculated (gas phase, atoms numbered as in the SMILES, hydrogens last, ±0.1 kcal/mol):

{"conformer": "1", "shape": "C1-C2-C3-S4 -114°; C2-C3-S4-C5 65°; C3-S4-C5-C6 172°; C5-C6-C7-N8 -179°; C6-C7-N8-H20 7°", "delta_e_kcal_per_mol": 0.00}
{"conformer": "2", "shape": "C1-C2-C3-S4 -119°; C2-C3-S4-C5 158°; C3-S4-C5-C6 168°; C5-C6-C7-N8 178°; C6-C7-N8-H20 -11°", "delta_e_kcal_per_mol": 0.39}
{"conformer": "3", "shape": "C1-C2-C3-S4 114°; C2-C3-S4-C5 -53°; C3-S4-C5-C6 -170°; C5-C6-C7-N8 -180°; C6-C7-N8-H20 176°", "delta_e_kcal_per_mol": 0.49}
{"conformer": "4", "shape": "C1-C2-C3-S4 -113°; C2-C3-S4-C5 -50°; C3-S4-C5-C6 162°; C5-C6-C7-N8 -179°; C6-C7-N8-H20 179°", "delta_e_kcal_per_mol": 0.78}